# Bond dissociation enthalpies of COOCB(O)O, computed (isolated molecules, 298.15 K, some bonds left out, from a machine-learned potential, ±0.4 kcal/mol)

bond: radicals formed | bond dissociation enthalpy (kcal/mol)
B-O: COOC[B]O + hydroxyl radical ([OH]) | 150.9
O-H: COOCB([O])O + hydrogen atom ([H]) | 116.5
C-O: methyl radical ([CH3]) + [O]OCB(O)O | 67.5
C-O: CO[O] + [CH2]B(O)O | 63.7
O-O: methoxy radical (C[O]) + [O]CB(O)O | 35.8